Relaxed molecules: calculated positions (Å); atoms in no particular order

Positions:
H1 1.300 -0.223 -2.949
H2 1.459 2.255 2.431
C3 -0.893 -2.317 -1.516
C4 1.445 -1.214 0.123
Si5 -0.028 -0.770 -0.937
H6 -1.732 -0.430 0.832
H7 -0.319 0.469 -3.055
C8 0.514 0.274 -2.379
C9 -0.258 1.205 2.254
H10 -1.215 1.126 2.777
C11 -1.259 0.230 0.102
H12 0.138 3.146 2.619
C13 -0.581 1.379 0.777
H14 0.891 1.237 -2.034
H15 -1.779 -2.076 -2.103
O16 -0.277 2.397 0.187
H17 -1.206 -2.936 -0.673
H18 1.153 -1.793 1.001
N19 0.542 2.248 2.856
H20 -2.020 0.613 -0.579
H21 2.155 -1.816 -0.446
H22 0.231 0.238 2.389
H23 -0.232 -2.919 -2.143
H24 1.972 -0.322 0.466

Bonds of each atom but hydrogen, with their lengths:
C3: Si5 1.865, H15 1.090, H17 1.092, H23 1.092
C4: Si5 1.868, H18 1.092, H21 1.091, H24 1.091
Si5: C3 1.865, C4 1.868, C8 1.861, C11 1.896
C8: H1 1.091, Si5 1.861, H7 1.090, H14 1.090
C9: H10 1.093, C13 1.522, N19 1.446, H22 1.092
C11: Si5 1.896, H6 1.092, C13 1.495, H20 1.091
C13: C9 1.522, C11 1.495, O16 1.215
O16: C13 1.215
N19: H2 1.011, C9 1.446, H12 1.013

Double bond: C13=O16

SMILES: C[Si](C)(C)CC(=O)CN

Atoms in the order of the SMILES: C4, Si5, C8, C3, C11, C13, O16, C9, N19

---

Positions:
C1 -1.134 -0.188 1.607
H2 1.490 0.046 0.544
H3 -2.166 -0.495 1.747
H4 -1.221 1.781 -2.821
H5 -0.981 -1.599 -0.014
O6 0.346 2.006 0.056
H7 0.445 2.373 -2.680
O8 -0.345 -0.851 2.609
C9 -0.545 -0.643 0.270
H10 -0.862 3.271 -1.922
C11 0.856 -1.217 2.112
H12 -1.171 -0.125 -1.668
H13 2.588 -2.265 0.200
C14 0.914 -0.880 0.631
H15 -1.034 0.887 1.731
C16 -0.508 2.273 -2.164
O17 1.705 -1.742 2.769
O18 1.096 -2.464 -1.140
N19 -0.794 0.265 -0.825
C20 1.597 -1.960 -0.164
C21 -0.275 1.523 -0.878

Bonds of each atom but hydrogen, with their lengths:
C1: H3 1.086, O8 1.437, C9 1.530, H15 1.087
O6: C21 1.221
O8: C1 1.437, C11 1.350
C9: C1 1.530, H5 1.088, C14 1.522, N19 1.444
C11: O8 1.350, C14 1.520, O17 1.195
C14: H2 1.094, C9 1.522, C11 1.520, C20 1.505
C16: H4 1.087, H7 1.088, H10 1.086, C21 1.507
O17: C11 1.195
O18: C20 1.207
N19: C9 1.444, H12 1.002, C21 1.362
C20: H13 1.099, C14 1.505, O18 1.207
C21: O6 1.221, C16 1.507, N19 1.362

Double bonds: O6=C21, C11=O17, O18=C20

SMILES: CC(=O)N[C@@H]1COC(=O)[C@H]1C=O

Atoms in the order of the SMILES: C16, C21, O6, N19, C9, C1, O8, C11, O17, C14, C20, O18

---

Positions:
C1 1.773 3.544 0.602
H2 -2.056 -1.106 -3.368
H3 -1.151 0.377 0.991
O4 0.722 -0.360 1.452
F5 2.783 4.208 1.223
H6 1.396 0.054 -0.466
C7 -0.804 -2.509 0.002
H8 -0.453 -2.892 0.951
H9 2.147 1.693 1.572
H10 -0.133 -0.049 -2.221
H11 -0.409 0.835 2.565
C12 -1.705 -1.502 -2.426
H13 1.081 2.800 2.472
C14 -2.341 -2.595 -1.851
C15 -0.230 0.658 1.502
F16 2.264 3.063 -0.567
H17 1.824 -1.511 0.242
C18 1.022 -0.787 0.121
H19 0.979 4.251 0.369
C20 -0.159 -1.412 -0.571
C21 1.328 2.408 1.481
H22 -2.382 -3.947 -0.182
O23 0.197 1.835 0.865
C24 -1.890 -3.097 -0.632
C25 -0.621 -0.909 -1.783
H26 -3.185 -3.054 -2.347

Bonds of each atom but hydrogen, with their lengths:
C1: F5 1.359, F16 1.356, H19 1.088, C21 1.504
O4: C15 1.395, C18 1.430
F5: C1 1.359
C7: H8 1.082, C20 1.396, C24 1.388
C12: H2 1.080, C14 1.389, C25 1.393
C14: C12 1.389, C24 1.393, H26 1.081
C15: H3 1.090, O4 1.395, H11 1.092, O23 1.405
F16: C1 1.356
C18: O4 1.430, H6 1.092, H17 1.087, C20 1.505
C20: C7 1.396, C18 1.505, C25 1.391
C21: C1 1.504, H9 1.091, H13 1.094, O23 1.410
O23: C15 1.405, C21 1.410
C24: C7 1.388, C14 1.393, H22 1.080
C25: H10 1.081, C12 1.393, C20 1.391

Aromatic bonds: C7:C20, C7:C24, C12:C14, C12:C25, C14:C24, C20:C25

SMILES: FC(F)COCOCc1ccccc1

Atoms in the order of the SMILES: F16, C1, F5, C21, O23, C15, O4, C18, C20, C7, C24, C14, C12, C25

---

Positions:
H1 1.186 -2.273 1.220
H2 -1.550 1.413 -1.041
H3 -2.485 2.281 0.175
C4 1.202 -1.820 -0.898
O5 -2.519 0.286 0.403
C6 -1.810 1.439 0.021
O7 0.425 -0.447 0.969
C8 -0.549 1.690 0.859
H9 1.722 -2.758 -1.092
N10 -1.351 -2.023 -1.421
C11 -0.215 -1.971 -1.216
H12 1.569 2.052 -0.523
C13 1.377 -1.424 0.569
H14 -2.160 -0.478 -0.058
N15 1.598 1.075 -0.252
H16 2.388 -1.051 0.719
H17 -0.235 2.725 0.722
C18 0.591 0.799 0.475
H19 1.617 -1.048 -1.540
H20 -0.799 1.535 1.909

Bonds of each atom but hydrogen, with their lengths:
C4: H9 1.090, C11 1.460, C13 1.530, H19 1.086
O5: C6 1.406, H14 0.962
C6: H2 1.094, H3 1.090, O5 1.406, C8 1.535
O7: C13 1.422, C18 1.351
C8: C6 1.535, H17 1.090, C18 1.497, H20 1.090
N10: C11 1.156
C11: C4 1.460, N10 1.156
C13: H1 1.087, C4 1.530, O7 1.422, H16 1.088
N15: H12 1.014, C18 1.272
C18: O7 1.351, C8 1.497, N15 1.272

Double bond: N15=C18
Triple bond: N10#C11

SMILES: N#CCCOC(=N)CCO

Atoms in the order of the SMILES: N10, C11, C4, C13, O7, C18, N15, C8, C6, O5

---

Positions:
C1 -1.278 0.900 1.380
C2 -2.250 -2.153 -2.860
C3 2.678 0.971 2.024
H4 -3.649 -0.536 -3.043
C5 -0.979 -2.522 -2.433
C6 -2.665 -0.836 -2.711
H7 2.157 0.114 4.001
H8 -2.907 -2.884 -3.308
H9 3.476 0.284 1.724
H10 -2.145 1.128 -2.023
H11 -1.826 0.938 0.441
C12 1.916 1.452 0.796
F13 -2.145 0.470 2.339
H14 0.856 -1.882 -1.533
H15 -0.495 -0.987 1.057
H16 -0.150 1.720 -0.978
C17 -0.133 -1.582 -1.856
C18 0.378 0.768 -1.076
H19 -0.053 -0.625 3.466
C20 -0.541 -0.256 -1.693
C21 -0.071 -0.018 1.338
C22 0.548 -0.149 2.703
C23 1.777 0.278 3.000
C24 -1.816 0.101 -2.130
H25 1.212 0.956 -1.758
H26 3.172 1.810 2.516
C27 0.975 0.368 0.278
H28 1.340 2.343 1.046
H29 2.618 1.730 0.006
H30 -0.644 -3.543 -2.549
H31 1.578 -0.533 0.125
F32 -0.934 2.176 1.710

Bonds of each atom but hydrogen, with their lengths:
C1: H11 1.088, F13 1.362, C21 1.517, F32 1.362
C2: C5 1.391, C6 1.389, H8 1.080
C3: H9 1.095, C12 1.523, C23 1.498, H26 1.091
C5: C2 1.391, C17 1.390, H30 1.081
C6: C2 1.389, H4 1.081, C24 1.392
C12: C3 1.523, C27 1.526, H28 1.090, H29 1.093
F13: C1 1.362
C17: C5 1.390, H14 1.083, C20 1.397
C18: H16 1.093, C20 1.508, H25 1.094, C27 1.533
C20: C17 1.397, C18 1.508, C24 1.394
C21: C1 1.517, H15 1.094, C22 1.505, C27 1.538
C22: H19 1.082, C21 1.505, C23 1.335
C23: C3 1.498, H7 1.083, C22 1.335
C24: C6 1.392, H10 1.084, C20 1.394
C27: C12 1.526, C18 1.533, C21 1.538, H31 1.095
F32: C1 1.362

Double bond: C22=C23
Aromatic bonds: C2:C5, C2:C6, C5:C17, C6:C24, C17:C20, C20:C24

SMILES: FC(F)[C@@H]1C=CCC[C@@H]1Cc1ccccc1

Atoms in the order of the SMILES: F13, C1, F32, C21, C22, C23, C3, C12, C27, C18, C20, C24, C6, C2, C5, C17

---

Positions:
O1 -1.927 -0.973 -0.426
O2 0.895 2.345 0.718
H3 2.486 0.272 0.988
C4 -1.024 1.636 -0.551
H5 -0.918 2.615 -1.009
H6 1.114 0.994 2.913
C7 0.826 0.107 2.350
H8 0.407 -0.624 3.037
N9 -0.193 0.471 1.396
H10 -0.436 -1.166 -3.342
H11 -0.126 -2.324 -2.034
C12 -0.013 1.539 0.584
H13 -2.036 1.509 -0.173
H14 -0.877 -0.215 1.105
C15 2.074 -0.447 1.690
Cl16 1.700 -1.931 0.761
C17 -1.247 -0.653 -1.392
N18 -0.790 0.613 -1.553
H19 -1.738 -2.215 -2.736
H20 2.822 -0.716 2.429
H21 -0.140 0.803 -2.295
C22 -0.859 -1.639 -2.459

Bonds of each atom but hydrogen, with their lengths:
O1: C17 1.224
O2: C12 1.221
C4: H5 1.086, C12 1.523, H13 1.088, N18 1.451
C7: H6 1.089, H8 1.087, N9 1.443, C15 1.517
N9: C7 1.443, C12 1.354, H14 1.012
C12: O2 1.221, C4 1.523, N9 1.354
C15: H3 1.086, C7 1.517, Cl16 1.790, H20 1.085
Cl16: C15 1.790
C17: O1 1.224, N18 1.356, C22 1.504
N18: C4 1.451, C17 1.356, H21 1.005
C22: H10 1.087, H11 1.090, C17 1.504, H19 1.087

Double bonds: O1=C17, O2=C12

SMILES: CC(=O)NCC(=O)NCCCl

Atoms in the order of the SMILES: C22, C17, O1, N18, C4, C12, O2, N9, C7, C15, Cl16

---

Positions:
H1 -2.299 0.369 -1.251
N2 0.491 0.736 2.326
H3 -1.413 0.980 1.603
C4 -0.385 -1.808 0.292
H5 -1.106 1.514 -1.868
H6 1.882 1.210 -1.082
H7 1.941 -0.469 -1.614
H8 -0.223 2.121 0.991
H9 -0.190 -2.506 -0.522
Si10 -0.073 -0.055 -0.245
C11 1.695 0.182 -0.774
C12 -0.385 1.075 1.254
H13 2.376 -0.054 0.044
C14 1.242 0.393 3.155
H15 -1.136 -0.140 -2.470
H16 -1.418 -1.948 0.612
C17 -1.264 0.475 -1.578
H18 0.264 -2.075 1.127

Bonds of each atom but hydrogen, with their lengths:
N2: C12 1.425, C14 1.170
C4: H9 1.090, Si10 1.860, H16 1.090, H18 1.091
Si10: C4 1.860, C11 1.861, C12 1.903, C17 1.864
C11: H6 1.089, H7 1.091, Si10 1.861, H13 1.090
C12: N2 1.425, H3 1.090, H8 1.091, Si10 1.903
C14: N2 1.170
C17: H1 1.091, H5 1.090, Si10 1.864, H15 1.091

Triple bond: N2#C14

SMILES: [C-]#[N+]C[Si](C)(C)C

Atoms in the order of the SMILES: C14, N2, C12, Si10, C11, C4, C17

---

Positions:
C1 -1.318 -0.564 -0.519
C2 1.705 0.257 0.761
C3 3.126 -0.139 1.063
S4 1.311 0.210 -0.967
O5 0.906 0.563 1.612
H6 3.531 0.543 1.806
H7 -0.699 1.020 -1.863
C8 -2.785 -0.163 -0.442
H9 -3.411 -1.016 -0.188
H10 -0.990 -0.961 0.442
H11 3.747 -0.140 0.171
C12 -0.442 0.624 -0.881
H13 -3.133 0.236 -1.396
H14 3.115 -1.141 1.488
H15 -0.545 1.421 -0.145
H16 -2.938 0.604 0.318
H17 -1.180 -1.352 -1.260

Bonds of each atom but hydrogen, with their lengths:
C1: C8 1.523, H10 1.090, C12 1.520, H17 1.090
C2: C3 1.506, S4 1.773, O5 1.207
C3: C2 1.506, H6 1.087, H11 1.087, H14 1.088
S4: C2 1.773, C12 1.803
O5: C2 1.207
C8: C1 1.523, H9 1.088, H13 1.091, H16 1.091
C12: C1 1.520, S4 1.803, H7 1.090, H15 1.090

Double bond: C2=O5

SMILES: CCCSC(C)=O

Atoms in the order of the SMILES: C8, C1, C12, S4, C2, C3, O5